# Conformers (calculated, gas phase, atoms numbered as in the SMILES, hydrogens last, ±0.4 kJ/mol)

## O=S(=O)(N[C@H]1CCN[C@@H]2OCCC[C@@H]2C1)c1nnns1

conformer	shape	ΔE (kJ/mol)
1	O1-S2-N4-C5 -32°; S2-N4-C5-C6 155°; O1-S2-C16-N17 160°; N8 on C9 equatorial; C15 on C14 axial	0.00
2	O1-S2-N4-C5 178°; S2-N4-C5-C6 94°; O1-S2-C16-N17 -85°; N8 on C9 axial; C15 on C14 equatorial	12.96
3	O1-S2-N4-C5 46°; S2-N4-C5-C6 142°; O1-S2-C16-N17 -140°; N8 on C9 axial; C15 on C14 equatorial	13.67
4	O1-S2-N4-C5 -49°; S2-N4-C5-C6 98°; O1-S2-C16-N17 143°	28.66
5	O1-S2-N4-C5 178°; S2-N4-C5-C6 91°; O1-S2-C16-N17 -92°; N8 on C9 axial; C15 on C14 equatorial	29.91

## O=S(=O)(N[C@H]1CCNC[C@]1(CNO)C(F)F)c1ccsc1

conformer	shape	ΔE (kJ/mol)
1	O1-S2-N4-C5 141°; S2-N4-C5-C6 141°; C9-C10-C11-N12 -155°; C10-C11-N12-O13 -101°; C11-N12-O13-H34 132°; N4 on C5 equatorial; C11 on C10 axial; C14 on C10 equatorial; hydrogen bond N4-H···O13 1.88 Å; hydrogen bond O13-H···O1 2.17 Å	0.00
2	O1-S2-N4-C5 -157°; S2-N4-C5-C6 91°; C9-C10-C11-N12 -47°; C10-C11-N12-O13 -175°; C11-N12-O13-H34 124°; N4 on C5 equatorial; C11 on C10 axial; C14 on C10 equatorial	4.57
3	O1-S2-N4-C5 -53°; S2-N4-C5-C6 88°; C9-C10-C11-N12 -76°; C10-C11-N12-O13 89°; C11-N12-O13-H34 -141°; N4 on C5 equatorial; C11 on C10 axial; C14 on C10 equatorial	6.61
4	O1-S2-N4-C5 153°; S2-N4-C5-C6 65°; C9-C10-C11-N12 64°; C10-C11-N12-O13 -166°; C11-N12-O13-H34 -124°; N4 on C5 equatorial; C11 on C10 axial; C14 on C10 equatorial; hydrogen bond N12-H···N8 2.18 Å	9.81
5	O1-S2-N4-C5 -164°; S2-N4-C5-C6 96°; C9-C10-C11-N12 -52°; C10-C11-N12-O13 176°; C11-N12-O13-H34 -127°; N4 on C5 axial; C11 on C10 equatorial; C14 on C10 axial	12.29

## O=S(=O)(N[C@H]1CCNCS1)[C@H]1CCC[C@@H](O[C@@H]2CC[C@H](O)CC2)N1

conformer	shape	ΔE (kJ/mol)
1	O1-S2-N4-C5 130°; S2-N4-C5-C6 148°; O1-S2-C11-C12 -171°; C14-C15-O16-C17 -139°; C15-O16-C17-C18 -64°; hydrogen bond O21-H···O1 2.17 Å	0.00
2	O1-S2-N4-C5 -20°; S2-N4-C5-C6 98°; O1-S2-C11-C12 -170°; C14-C15-O16-C17 -72°; C15-O16-C17-C18 -134°	10.31
3	O1-S2-N4-C5 -7°; S2-N4-C5-C6 80°; O1-S2-C11-C12 57°; C14-C15-O16-C17 -144°; C15-O16-C17-C18 -75°	23.30
4	O1-S2-N4-C5 -46°; S2-N4-C5-C6 143°; O1-S2-C11-C12 -177°; C14-C15-O16-C17 -61°; C15-O16-C17-C18 -62°	25.95